# Bond dissociation enthalpy by substituent (calculated, isolated molecules, 298.15 K, ±0.6 kcal/mol)

substituent,molecule,product,bond dissociation enthalpy (kcal/mol)
isopropyl,CCc1cccc(C(=O)OCC(C)C)c1,CCc1c[c]cc(C(=O)OCC(C)C)c1 + [H],112.7
tert-butyl,CCc1cccc(C(=O)OCC(C)(C)C)c1,CCc1c[c]cc(C(=O)OCC(C)(C)C)c1 + [H],112.7
aminomethyl,CCc1cccc(C(=O)OCCN)c1,CCc1c[c]cc(C(=O)OCCN)c1 + [H],112.7
methoxycarbonyl,CCc1cccc(C(=O)OCC(=O)OC)c1,CCc1c[c]cc(C(=O)OCC(=O)OC)c1 + [H],112.8
carboxy,CCc1cccc(C(=O)OCC(=O)O)c1,CCc1c[c]cc(C(=O)OCC(=O)O)c1 + [H],112.9
hydroxy,CCc1cccc(C(=O)OCO)c1,CCc1c[c]cc(C(=O)OCO)c1 + [H],112.9
formyl,CCc1cccc(C(=O)OCC=O)c1,CCc1c[c]cc(C(=O)OCC=O)c1 + [H],112.9
chloro,CCc1cccc(C(=O)OCCl)c1,CCc1c[c]cc(C(=O)OCCl)c1 + [H],113.0

substituent,molecule,product,bond dissociation enthalpy (kcal/mol)
H,CC(C)(C)C(C)(O)O,CC(C)(C)C(C)([O])O + [H],105.8
methylthio,CSCC(O)(O)C(C)(C)C,CSCC([O])(O)C(C)(C)C + [H],106.0
4-aminophenyl,CC(C)(C)C(O)(O)Cc1ccc(N)cc1,CC(C)(C)C([O])(O)Cc1ccc(N)cc1 + [H],106.1
2-furyl,CC(C)(C)C(O)(O)Cc1ccco1,CC(C)(C)C([O])(O)Cc1ccco1 + [H],106.2
4-fluorophenyl,CC(C)(C)C(O)(O)Cc1ccc(F)cc1,CC(C)(C)C([O])(O)Cc1ccc(F)cc1 + [H],106.4
4-pyridyl,CC(C)(C)C(O)(O)Cc1ccncc1,CC(C)(C)C([O])(O)Cc1ccncc1 + [H],106.5

substituent,molecule,product,bond dissociation enthalpy (kcal/mol)
hydroxy,CC(=O)Nc1ccncc1O,CC(=O)Nc1[c]cncc1O + [H],112.7
nitro,CC(=O)Nc1ccncc1[N+](=O)[O-],CC(=O)Nc1[c]cncc1[N+](=O)[O-] + [H],113.2
carbamoyl,CC(=O)Nc1ccncc1C(N)=O,CC(=O)Nc1[c]cncc1C(N)=O + [H],113.5
methoxycarbonyl,COC(=O)c1cnccc1NC(C)=O,COC(=O)c1cnc[c]c1NC(C)=O + [H],113.6
benzyl,CC(=O)Nc1ccncc1Cc1ccccc1,CC(=O)Nc1[c]cncc1Cc1ccccc1 + [H],113.7
aminomethyl,CC(=O)Nc1ccncc1CN,CC(=O)Nc1[c]cncc1CN + [H],113.8
dimethylamino,CC(=O)Nc1ccncc1N(C)C,CC(=O)Nc1[c]cncc1N(C)C + [H],113.9
acetoxy,CC(=O)Nc1ccncc1OC(C)=O,CC(=O)Nc1[c]cncc1OC(C)=O + [H],114.0